## Calculated geometry (isolated molecules, Å, at the energy minimum)

36
C12H17N5O2
C 3.166 3.505 -1.673
C 0.006 -0.233 -0.277
H 0.277 2.415 -0.730
H -1.425 -3.569 -3.032
C 1.322 2.380 -1.011
N 3.954 2.428 -1.721
H -0.585 0.478 -0.860
H -2.385 -2.491 -0.260
C -0.082 0.152 1.211
C -0.613 -2.021 -1.958
C -1.521 0.027 1.721
C 3.377 1.276 -1.393
H 3.987 0.383 -1.419
N -1.566 1.501 3.710
H 0.564 -0.526 1.778
H 0.039 -2.344 0.055
C -1.585 0.339 3.182
C 1.461 -0.152 -0.680
C -2.045 -1.373 1.426
O -1.475 2.500 2.725
H -1.460 -2.100 2.014
H 3.624 4.448 -1.939
C 2.034 1.185 -1.027
N 1.879 3.549 -1.332
H -3.087 -1.456 1.734
H -0.440 -4.055 -1.840
H -2.139 0.749 1.183
N -1.152 -3.378 -2.079
H -1.287 -1.342 -2.481
O 2.180 -1.132 -0.683
N -1.958 -1.611 -0.002
H -1.644 -0.465 3.907
H -1.498 3.303 3.251
H 0.280 1.166 1.378
C -0.588 -1.622 -0.492
H 0.387 -1.915 -2.385
SMILES: NC[C@@H]1NC[C@@H](/C=N\O)C[C@H]1C(=O)c1cncnc1